Tautomers (calculated, isolated molecules, 298.15 K, ±0.4 kcal/mol):

{"tautomer_a": "[O-][N+](O)=C1CCC1CO", "tautomer_b": "O=[N+]([O-])C1CCC1CO", "delta_h_a_to_b_kcal_per_mol": -12.1, "delta_g_a_to_b_kcal_per_mol": -11.8, "b_at_equilibrium": ">99"}
{"tautomer_a": "C#CC1CCC(=CO)C1", "tautomer_b": "C#CC1CCC(C=O)C1", "delta_h_a_to_b_kcal_per_mol": -6.9, "delta_g_a_to_b_kcal_per_mol": -6.8, "b_at_equilibrium": ">99"}